# Calculated interaction energies (gas phase, molecules kept rigid in the shapes that they have in contact, zero with the same shapes far apart, ±0.4 kJ/mol)

## CC[C@@H](C)OC and Fc1ccccc1 (fluorobenzene), C···C

{"distance_angstrom": 3.10, "energy_kj_per_mol": -7}
{"distance_angstrom": 3.30, "energy_kj_per_mol": -13}
{"distance_angstrom": 3.50, "energy_kj_per_mol": -15}
{"distance_angstrom": 3.70, "energy_kj_per_mol": -14}
{"distance_angstrom": 3.90, "energy_kj_per_mol": -13}
{"distance_angstrom": 4.20, "energy_kj_per_mol": -10}
{"distance_angstrom": 4.50, "energy_kj_per_mol": -7}
{"distance_angstrom": 5.00, "energy_kj_per_mol": -5}
{"distance_angstrom": 5.50, "energy_kj_per_mol": -3}
{"distance_angstrom": 6.50, "energy_kj_per_mol": -1}
{"distance_angstrom": 7.50, "energy_kj_per_mol": -1}
{"distance_angstrom": 9.50, "energy_kj_per_mol": 0}

## C=C(C)COC and COC (dimethyl ether), C···C

{"distance_angstrom": 3.23, "energy_kj_per_mol": -7}
{"distance_angstrom": 3.43, "energy_kj_per_mol": -15}
{"distance_angstrom": 3.63, "energy_kj_per_mol": -16}
{"distance_angstrom": 3.83, "energy_kj_per_mol": -15}
{"distance_angstrom": 4.03, "energy_kj_per_mol": -13}
{"distance_angstrom": 4.33, "energy_kj_per_mol": -10}
{"distance_angstrom": 4.63, "energy_kj_per_mol": -7}
{"distance_angstrom": 5.13, "energy_kj_per_mol": -4}
{"distance_angstrom": 5.63, "energy_kj_per_mol": -2}
{"distance_angstrom": 6.63, "energy_kj_per_mol": -1}
{"distance_angstrom": 7.63, "energy_kj_per_mol": 0}
{"distance_angstrom": 9.63, "energy_kj_per_mol": 0}

## COC/C=C/O and CO (methanol), O···H

{"distance_angstrom": 1.47, "energy_kj_per_mol": -5}
{"distance_angstrom": 1.67, "energy_kj_per_mol": -23}
{"distance_angstrom": 1.87, "energy_kj_per_mol": -27}
{"distance_angstrom": 2.07, "energy_kj_per_mol": -25}
{"distance_angstrom": 2.27, "energy_kj_per_mol": -21}
{"distance_angstrom": 2.57, "energy_kj_per_mol": -16}
{"distance_angstrom": 2.87, "energy_kj_per_mol": -11}
{"distance_angstrom": 3.37, "energy_kj_per_mol": -7}
{"distance_angstrom": 3.87, "energy_kj_per_mol": -4}
{"distance_angstrom": 4.87, "energy_kj_per_mol": -2}
{"distance_angstrom": 5.87, "energy_kj_per_mol": -1}
{"distance_angstrom": 7.87, "energy_kj_per_mol": 0}

## O=C1NC[C@@H]1[SiH3] and CBr (bromomethane), H···Br

{"distance_angstrom": 2.23, "energy_kj_per_mol": -11}
{"distance_angstrom": 2.43, "energy_kj_per_mol": -23}
{"distance_angstrom": 2.63, "energy_kj_per_mol": -25}
{"distance_angstrom": 2.83, "energy_kj_per_mol": -24}
{"distance_angstrom": 3.03, "energy_kj_per_mol": -21}
{"distance_angstrom": 3.33, "energy_kj_per_mol": -16}
{"distance_angstrom": 3.63, "energy_kj_per_mol": -12}
{"distance_angstrom": 4.13, "energy_kj_per_mol": -8}
{"distance_angstrom": 4.63, "energy_kj_per_mol": -5}
{"distance_angstrom": 5.63, "energy_kj_per_mol": -3}
{"distance_angstrom": 6.63, "energy_kj_per_mol": -1}
{"distance_angstrom": 8.63, "energy_kj_per_mol": -1}

## c1c[nH]cn1 (imidazole) and CN(C)C (trimethylamine), H···N

{"distance_angstrom": 1.51, "energy_kj_per_mol": -16}
{"distance_angstrom": 1.71, "energy_kj_per_mol": -35}
{"distance_angstrom": 1.91, "energy_kj_per_mol": -40}
{"distance_angstrom": 2.11, "energy_kj_per_mol": -37}
{"distance_angstrom": 2.31, "energy_kj_per_mol": -33}
{"distance_angstrom": 2.61, "energy_kj_per_mol": -25}
{"distance_angstrom": 2.91, "energy_kj_per_mol": -19}
{"distance_angstrom": 3.41, "energy_kj_per_mol": -11}
{"distance_angstrom": 3.91, "energy_kj_per_mol": -7}
{"distance_angstrom": 4.91, "energy_kj_per_mol": -3}
{"distance_angstrom": 5.91, "energy_kj_per_mol": -2}
{"distance_angstrom": 7.91, "energy_kj_per_mol": -1}

## FC[C@@H]1CCN1 and c1ccccc1 (benzene), C···C

{"distance_angstrom": 3.19, "energy_kj_per_mol": -10}
{"distance_angstrom": 3.39, "energy_kj_per_mol": -18}
{"distance_angstrom": 3.59, "energy_kj_per_mol": -20}
{"distance_angstrom": 3.79, "energy_kj_per_mol": -19}
{"distance_angstrom": 3.99, "energy_kj_per_mol": -16}
{"distance_angstrom": 4.29, "energy_kj_per_mol": -12}
{"distance_angstrom": 4.59, "energy_kj_per_mol": -9}
{"distance_angstrom": 5.09, "energy_kj_per_mol": -6}
{"distance_angstrom": 5.59, "energy_kj_per_mol": -3}
{"distance_angstrom": 6.59, "energy_kj_per_mol": -1}
{"distance_angstrom": 7.59, "energy_kj_per_mol": -1}
{"distance_angstrom": 9.59, "energy_kj_per_mol": 0}